Enthalpies of homolysis, computed (isolated molecules, 298.15 K, machine-learned potential, ±0.03 eV):

CC(=O)Oc1ccc(Cc2ccccc2)nn1:

| bond | radicals formed | enthalpy of homolysis (eV) |
| --- | --- | --- |
| C-H | CC(=O)Oc1ccc(Cc2cc[c]cc2)nn1 + [H] | 4.900 |
| C-H | CC(=O)Oc1ccc(Cc2c[c]ccc2)nn1 + [H] | 4.884 |
| C-H | CC(=O)Oc1ccc(Cc2[c]cccc2)nn1 + [H] | 4.881 |
| C-H | CC(=O)Oc1[c]cc(Cc2ccccc2)nn1 + [H] | 4.878 |
| C-H | CC(=O)Oc1c[c]c(Cc2ccccc2)nn1 + [H] | 4.849 |
| C-H | [CH2]C(=O)Oc1ccc(Cc2ccccc2)nn1 + [H] | 4.277 |
| C-O | CC([O])=O + [c]1ccc(Cc2ccccc2)nn1 | 4.274 |
| C-C | [CH2]c1ccc(OC(C)=O)nn1 + [c]1ccccc1 | 4.043 |
| C-C | [CH3] + O=[C]Oc1ccc(Cc2ccccc2)nn1 | 4.042 |
| C-C | CC(=O)Oc1cc[c]nn1 + [CH2]c1ccccc1 | 3.914 |
| C-H | CC(=O)Oc1ccc([CH]c2ccccc2)nn1 + [H] | 3.596 |
| C-O | C[C]=O + [O]c1ccc(Cc2ccccc2)nn1 | 3.546 |

c1ccc(-c2ccc3nc(C4CC4)[nH]c3c2)cc1:

| bond | radicals formed | enthalpy of homolysis (eV) |
| --- | --- | --- |
| C-C | [c]1nc2ccc(-c3ccccc3)cc2[nH]1 + [CH]1CC1 | 5.197 |
| C-C | [c]1ccccc1 + [c]1ccc2nc(C3CC3)[nH]c2c1 | 5.133 |
| C-H | [c]1cc(-c2ccccc2)cc2[nH]c(C3CC3)nc12 + [H] | 4.958 |
| C-H | [c]1c(-c2ccccc2)ccc2nc(C3CC3)[nH]c12 + [H] | 4.914 |
| C-H | [c]1ccc(-c2ccc3nc(C4CC4)[nH]c3c2)cc1 + [H] | 4.896 |
| C-H | [c]1cc2nc(C3CC3)[nH]c2cc1-c1ccccc1 + [H] | 4.891 |
| C-H | [c]1cccc(-c2ccc3nc(C4CC4)[nH]c3c2)c1 + [H] | 4.874 |
| C-H | [c]1ccccc1-c1ccc2nc(C3CC3)[nH]c2c1 + [H] | 4.867 |
| C-H | [CH]1CC1c1nc2ccc(-c3ccccc3)cc2[nH]1 + [H] | 4.723 |
| C-H | c1ccc(-c2ccc3nc([C]4CC4)[nH]c3c2)cc1 + [H] | 4.346 |
| N-H | c1ccc(-c2ccc3c(c2)[N]C(C2CC2)=N3)cc1 + [H] | 4.114 |

CO[SiH2]CN:

| bond | radicals formed | enthalpy of homolysis (eV) |
| --- | --- | --- |
| O-Si | C[O] + NC[SiH2] | 5.004 |
| C-H | [CH2]O[SiH2]CN + [H] | 4.191 |
| N-H | CO[SiH2]C[NH] + [H] | 4.150 |
| Si-H | CO[SiH]CN + [H] | 4.067 |
| C-O | [CH3] + NC[SiH2][O] | 3.875 |
| C-H | CO[SiH2][CH]N + [H] | 3.699 |
| C-N | [CH2][SiH2]OC + [NH2] | 3.491 |
| C-Si | CO[SiH2] + [CH2]N | 3.445 |